Calculated enthalpies of homolysis (gas phase, 298.15 K, ±2 kJ/mol)

CC(=O)NC1CCC(=O)C(CN)C1

| bond | radicals formed | enthalpy of homolysis (kJ/mol) |
| --- | --- | --- |
| C-C | methyl radical, [CH3] + NCC1CC(N[C]=O)CCC1=O | 370 |
| C-N | acetyl radical, C[C]=O + [NH]C1CCC(=O)C(CN)C1 | 404 |
| C-N | CC([NH])=O + NCC1C[CH]CCC1=O | 402 |
| C-C | CC(=O)NC1C[CH]C(=O)CC1 + [CH2]N | 316 |
| C-N | [CH2]C1CC(NC(C)=O)CCC1=O + amino radical, [NH2] | 365 |
| C-H | [CH2]C(=O)NC1CCC(=O)C(CN)C1 + hydrogen atom, [H] | 412 |
| N-H | CC(=O)[N]C1CCC(=O)C(CN)C1 + hydrogen atom, [H] | 450 |
| C-H | CC(=O)N[C]1CCC(=O)C(CN)C1 + hydrogen atom, [H] | 399 |
| C-H | CC(=O)NC1[CH]CC(=O)C(CN)C1 + hydrogen atom, [H] | 415 |
| C-H | CC(=O)NC1C[CH]C(=O)C(CN)C1 + hydrogen atom, [H] | 375 |
| C-H | CC(=O)NC1CCC(=O)[C](CN)C1 + hydrogen atom, [H] | 377 |
| C-H | CC(=O)NC1CCC(=O)C([CH]N)C1 + hydrogen atom, [H] | 385 |
| N-H | CC(=O)NC1CCC(=O)C(C[NH])C1 + hydrogen atom, [H] | 423 |
| C-H | CC(=O)NC1[CH]C(CN)C(=O)CC1 + hydrogen atom, [H] | 416 |

O=C(C=CCCc1ccccc1)CO

| bond | radicals formed | enthalpy of homolysis (kJ/mol) |
| --- | --- | --- |
| C-C | O=[C]CO + [CH]=CCCc1ccccc1 | 420 |
| C-C | [CH]=CC(=O)CO + [CH2]Cc1ccccc1 | 431 |
| C-C | [CH2]C=CC(=O)CO + benzyl radical, [CH2]c1ccccc1 | 254 |
| C-C | [CH2]CC=CC(=O)CO + phenyl radical, [c]1ccccc1 | 435 |
| C-C | O=[C]C=CCCc1ccccc1 + [CH2]O | 346 |
| C-O | [CH2]C(=O)C=CCCc1ccccc1 + hydroxyl radical, [OH] | 383 |
| C-H | O=C([C]=CCCc1ccccc1)CO + hydrogen atom, [H] | 455 |
| C-H | O=C(C=[C]CCc1ccccc1)CO + hydrogen atom, [H] | 451 |
| C-H | O=C(C=C[CH]Cc1ccccc1)CO + hydrogen atom, [H] | 349 |
| C-H | O=C(C=CC[CH]c1ccccc1)CO + hydrogen atom, [H] | 369 |
| C-H | O=C(C=CCCc1[c]cccc1)CO + hydrogen atom, [H] | 470 |
| C-H | O=C(C=CCCc1c[c]ccc1)CO + hydrogen atom, [H] | 471 |
| C-H | O=C(C=CCCc1cc[c]cc1)CO + hydrogen atom, [H] | 473 |
| C-H | O=C([CH]O)C=CCCc1ccccc1 + hydrogen atom, [H] | 335 |
| O-H | [O]CC(=O)C=CCCc1ccccc1 + hydrogen atom, [H] | 454 |

2-nitrosooxyfuran, O=NOc1ccco1

| bond | radicals formed | enthalpy of homolysis (kJ/mol) |
| --- | --- | --- |
| N-O | [N]=O + [O]c1ccco1 | -1 |
| C-O | [O]N=O + [c]1ccco1 | 333 |
| C-H | O=NOc1[c]cco1 + hydrogen atom, [H] | 506 |
| C-H | O=NOc1c[c]co1 + hydrogen atom, [H] | 502 |
| C-H | O=NOc1cc[c]o1 + hydrogen atom, [H] | 502 |

CSCNC(=O)C(N)c1ccccc1

| bond | radicals formed | enthalpy of homolysis (kJ/mol) |
| --- | --- | --- |
| C-S | methyl radical, [CH3] + NC(C(=O)NC[S])c1ccccc1 | 314 |
| C-S | C[S] + [CH2]NC(=O)C(N)c1ccccc1 | 281 |
| C-N | [CH2]SC + [NH]C(=O)C(N)c1ccccc1 | 380 |
| C-N | CSC[NH] + NC([C]=O)c1ccccc1 | 417 |
| C-C | CSCN[C]=O + N[CH]c1ccccc1 | 296 |
| C-N | CSCNC(=O)[CH]c1ccccc1 + amino radical, [NH2] | 317 |
| C-C | CSCNC(=O)[CH]N + phenyl radical, [c]1ccccc1 | 358 |
| C-H | [CH2]SCNC(=O)C(N)c1ccccc1 + hydrogen atom, [H] | 394 |
| C-H | CS[CH]NC(=O)C(N)c1ccccc1 + hydrogen atom, [H] | 382 |
| N-H | CSC[N]C(=O)C(N)c1ccccc1 + hydrogen atom, [H] | 452 |
| C-H | CSCNC(=O)[C](N)c1ccccc1 + hydrogen atom, [H] | 320 |
| N-H | CSCNC(=O)C([NH])c1ccccc1 + hydrogen atom, [H] | 423 |
| C-H | CSCNC(=O)C(N)c1[c]cccc1 + hydrogen atom, [H] | 475 |
| C-H | CSCNC(=O)C(N)c1c[c]ccc1 + hydrogen atom, [H] | 471 |
| C-H | CSCNC(=O)C(N)c1cc[c]cc1 + hydrogen atom, [H] | 472 |

CC(C)c1cc(-c2ccccc2)cc([N+](=O)[O-])c1

| bond | radicals formed | enthalpy of homolysis (kJ/mol) |
| --- | --- | --- |
| C-C | methyl radical, [CH3] + C[CH]c1cc(-c2ccccc2)cc([N+](=O)[O-])c1 | 322 |
| C-C | isopropyl radical, C[CH]C + O=[N+]([O-])c1c[c]cc(-c2ccccc2)c1 | 428 |
| C-C | CC(C)c1c[c]cc([N+](=O)[O-])c1 + phenyl radical, [c]1ccccc1 | 497 |
| C-H | [CH2]C(C)c1cc(-c2ccccc2)cc([N+](=O)[O-])c1 + hydrogen atom, [H] | 426 |
| C-H | C[C](C)c1cc(-c2ccccc2)cc([N+](=O)[O-])c1 + hydrogen atom, [H] | 363 |
| C-H | CC(C)c1[c]c(-c2ccccc2)cc([N+](=O)[O-])c1 + hydrogen atom, [H] | 470 |
| C-H | CC(C)c1cc(-c2[c]cccc2)cc([N+](=O)[O-])c1 + hydrogen atom, [H] | 470 |
| C-H | CC(C)c1cc(-c2c[c]ccc2)cc([N+](=O)[O-])c1 + hydrogen atom, [H] | 472 |
| C-H | CC(C)c1cc(-c2cc[c]cc2)cc([N+](=O)[O-])c1 + hydrogen atom, [H] | 473 |
| C-H | CC(C)c1cc(-c2ccccc2)[c]c([N+](=O)[O-])c1 + hydrogen atom, [H] | 483 |
| C-H | CC(C)c1[c]c([N+](=O)[O-])cc(-c2ccccc2)c1 + hydrogen atom, [H] | 481 |
| C-N | CC(C)c1c[c]cc(-c2ccccc2)c1 + O=[N+][O-] | 310 |

CC(=O)N(C)C[Si](C)(C)C

| bond | radicals formed | enthalpy of homolysis (kJ/mol) |
| --- | --- | --- |
| C-C | methyl radical, [CH3] + CN([C]=O)C[Si](C)(C)C | 359 |
| C-N | acetyl radical, C[C]=O + C[N]C[Si](C)(C)C | 365 |
| C-N | CC(=O)[N]C[Si](C)(C)C + methyl radical, [CH3] | 343 |
| C-N | C[N]C(C)=O + [CH2][Si](C)(C)C | 356 |
| C-Si | [CH2]N(C)C(C)=O + C[Si](C)C | 336 |
| C-Si | CC(=O)N(C)C[Si](C)C + methyl radical, [CH3] | 385 |
| C-H | [CH2]C(=O)N(C)C[Si](C)(C)C + hydrogen atom, [H] | 413 |
| C-H | [CH2]N(C[Si](C)(C)C)C(C)=O + hydrogen atom, [H] | 380 |
| C-H | CC(=O)N(C)[CH][Si](C)(C)C + hydrogen atom, [H] | 367 |
| C-H | [CH2][Si](C)(C)CN(C)C(C)=O + hydrogen atom, [H] | 422 |